Calculated forces (±0.009 eV/Å), one bond to hydrogen stretched or pressed. Atoms in the order of the SMILES, hydrogens last

| molecule | bond | relaxed length (Å) | length (Å) | force on H, away from its neighbour (eV/Å) | energy above the relaxed shape (eV) |
| --- | --- | --- | --- | --- | --- |
| O=C(O)[C@@H]1CC[C@H]([SiH3])C1 | Si8–H17 | 1.478 | 1.359 | 2.802 | 0.152 |
| CN(C)/C=C\C(=O)C[Si](C)(C)C | C3–H18 | 1.089 | 1.306 | -3.952 | 0.529 |